Geometry (calculated, gas phase, Å, at the energy minimum):

21
C5H9BF2O4
H 1.42 -1.83 2.35
H -1.68 -1.83 1.06
C -0.61 -0.13 -0.55
H -1.22 1.70 -1.41
C 1.43 -0.92 0.41
C 0.75 2.02 -0.73
H 2.98 -1.89 1.48
C 2.10 -1.30 1.70
O 0.12 -0.63 0.60
F 1.46 1.92 0.43
F 0.60 3.35 -0.97
H -0.10 -0.50 -1.44
H -1.06 1.79 0.34
H -3.82 -0.76 -1.30
O -2.97 -0.33 -1.40
H 2.40 -0.37 2.19
O -2.41 -1.66 0.47
H 1.35 1.59 -1.53
C -0.61 1.39 -0.57
B -2.07 -0.75 -0.47
O 1.97 -0.85 -0.66

Structure: CC(=O)O[C@H](CC(F)F)B(O)O